# Conformers (computed, isolated molecules, atoms numbered as in the SMILES, hydrogens last, machine-learned potential, ±0.4 kJ/mol)

## N#C/N=C\C=C/c1ccc(F)cc1

| conformer | shape | relative energy (kJ/mol) |
| --- | --- | --- |
| 1 | N3-C4-C5-C6 173°; C5-C6-C7-C8 143° | 0.00 |
| 2 | N3-C4-C5-C6 179°; C5-C6-C7-C8 89° | 8.48 |
| 3 | N3-C4-C5-C6 -47°; C5-C6-C7-C8 144° | 17.71 |

## N#C/N=C\C=C\c1ccc(F)cc1

| conformer | shape | relative energy (kJ/mol) |
| --- | --- | --- |
| 1 | N3-C4-C5-C6 -180°; C5-C6-C7-C8 0° | 0.00 |
| 2 | N3-C4-C5-C6 0°; C5-C6-C7-C8 -180° | 13.33 |